Conformers of NC(=O)/C=C/C=C/Oc1ccccc1, calculated (gas phase, atoms numbered as in the SMILES, hydrogens last, from a machine-learned potential, ±0.1 kcal/mol):

| conformer | shape | relative energy (kcal/mol) |
| --- | --- | --- |
| 1 | H15-N1-C2-O3 -174°; N1-C2-C4-C5 180°; C4-C5-C6-C7 179°; C6-C7-O8-C9 -159°; C7-O8-C9-C10 32° | 0.00 |
| 2 | H15-N1-C2-O3 176°; N1-C2-C4-C5 -180°; C4-C5-C6-C7 -180°; C6-C7-O8-C9 -1°; C7-O8-C9-C10 -87° | 0.39 |
| 3 | H15-N1-C2-O3 155°; N1-C2-C4-C5 -19°; C4-C5-C6-C7 179°; C6-C7-O8-C9 158°; C7-O8-C9-C10 -32° | 1.80 |
| 4 | H15-N1-C2-O3 11°; N1-C2-C4-C5 -19°; C4-C5-C6-C7 177°; C6-C7-O8-C9 2°; C7-O8-C9-C10 81° | 2.08 |
| 5 | H15-N1-C2-O3 -7°; N1-C2-C4-C5 -179°; C4-C5-C6-C7 31°; C6-C7-O8-C9 -152°; C7-O8-C9-C10 -152° | 3.22 |